Computed conformers (isolated molecules, atoms numbered as in the SMILES, hydrogens last, from a machine-learned potential, ±0.4 kJ/mol):

**COC/C=C\C(=O)OCc1ccc([N+](=O)[O-])cc1**

conformer: shape | ΔE (kJ/mol)
1: C1-O2-C3-C4 -179°; O2-C3-C4-C5 176°; C4-C5-C6-O7 5°; C5-C6-O8-C9 179°; C6-O8-C9-C10 -80° | 0.00
2: C1-O2-C3-C4 -180°; O2-C3-C4-C5 -179°; C4-C5-C6-O7 -1°; C5-C6-O8-C9 -180°; C6-O8-C9-C10 177° | 2.79
3: C1-O2-C3-C4 180°; O2-C3-C4-C5 178°; C4-C5-C6-O7 1°; C5-C6-O8-C9 180°; C6-O8-C9-C10 180° | 3.45
4: C1-O2-C3-C4 -76°; O2-C3-C4-C5 171°; C4-C5-C6-O7 3°; C5-C6-O8-C9 179°; C6-O8-C9-C10 -85° | 4.36

**O=C(O)c1cc(/C=N\O)n[nH]1**

1: O1-C2-O3-H12 0°; O1-C2-C4-C5 180°; C5-C6-C7-N8 0°; C7-N8-O9-H15 -180° | 0.00
2: O1-C2-O3-H12 0°; O1-C2-C4-C5 -1°; C5-C6-C7-N8 0°; C7-N8-O9-H15 -180° | 4.58
3: O1-C2-O3-H12 0°; O1-C2-C4-C5 -180°; C5-C6-C7-N8 -180°; C7-N8-O9-H15 0°; hydrogen bond O9-H···N10 1.83 Å | 11.24
4: O1-C2-O3-H12 0°; O1-C2-C4-C5 1°; C5-C6-C7-N8 179°; C7-N8-O9-H15 0°; hydrogen bond O9-H···N10 1.82 Å | 15.32
5: O1-C2-O3-H12 -180°; O1-C2-C4-C5 -180°; C5-C6-C7-N8 0°; C7-N8-O9-H15 180° | 17.90

**Nc1ccc([C@H](N)C(=O)NCC=O)cc1**

1: H16-N1-C2-C3 156°; C4-C5-C6-N7 -153°; C5-C6-N7-H21 167°; C5-C6-C8-O9 -80°; C6-C8-N10-C11 -175° | 0.00
2: H16-N1-C2-C3 26°; C4-C5-C6-N7 -155°; C5-C6-N7-H21 168°; C5-C6-C8-O9 -84°; C6-C8-N10-C11 170° | 2.22
3: H16-N1-C2-C3 156°; C4-C5-C6-N7 -145°; C5-C6-N7-H21 -164°; C5-C6-C8-O9 161°; C6-C8-N10-C11 -167° | 4.97
4: H16-N1-C2-C3 156°; C4-C5-C6-N7 -151°; C5-C6-N7-H21 164°; C5-C6-C8-O9 -80°; C6-C8-N10-C11 -176° | 6.25
5: H16-N1-C2-C3 156°; C4-C5-C6-N7 78°; C5-C6-N7-H21 -38°; C5-C6-C8-O9 -46°; C6-C8-N10-C11 177° | 6.41

**CC(=O)OCC(=O)/C=C(\O)C1CC1**

1: C1-C2-O4-C5 172°; C2-O4-C5-C6 -74°; O4-C5-C6-O7 -3°; C5-C6-C8-C9 178°; C8-C9-O10-H20 0°; hydrogen bond O10-H···O7 1.64 Å | 0.00
2: C1-C2-O4-C5 180°; C2-O4-C5-C6 81°; O4-C5-C6-O7 -175°; C5-C6-C8-C9 180°; C8-C9-O10-H20 0°; hydrogen bond O10-H···O7 1.62 Å | 0.45
3: C1-C2-O4-C5 -178°; C2-O4-C5-C6 -178°; O4-C5-C6-O7 -178°; C5-C6-C8-C9 180°; C8-C9-O10-H20 0°; hydrogen bond O10-H···O7 1.61 Å | 1.70

**NC(=O)COC(=O)OCCC(=O)O**

1: H14-N1-C2-O3 179°; N1-C2-C4-O5 -3°; C2-C4-O5-C6 177°; C4-O5-C6-O7 0°; O5-C6-O8-C9 178° | 0.00
2: H14-N1-C2-O3 171°; N1-C2-C4-O5 33°; C2-C4-O5-C6 67°; C4-O5-C6-O7 -171°; O5-C6-O8-C9 -174° | 1.58
3: H14-N1-C2-O3 5°; N1-C2-C4-O5 -5°; C2-C4-O5-C6 -92°; C4-O5-C6-O7 -3°; O5-C6-O8-C9 180° | 1.93
4: H14-N1-C2-O3 171°; N1-C2-C4-O5 -6°; C2-C4-O5-C6 -92°; C4-O5-C6-O7 -4°; O5-C6-O8-C9 179° | 2.27
5: H14-N1-C2-O3 5°; N1-C2-C4-O5 -5°; C2-C4-O5-C6 -94°; C4-O5-C6-O7 -2°; O5-C6-O8-C9 178° | 2.75

**CC/C(CBr)=N/O**

1: C1-C2-C3-C4 -176°; C2-C3-C4-Br5 82°; C3-N6-O7-H15 180° | 0.00
2: C1-C2-C3-C4 -72°; C2-C3-C4-Br5 -83°; C3-N6-O7-H15 -179° | 0.41